# Calculated conformers (isolated molecules, atoms numbered as in the SMILES, hydrogens last, ±0.4 kJ/mol)

## CN(/C=C/[S@](C)=O)CC1CC1

conformer,shape,relative energy (kJ/mol)
1,C1-N2-C3-C4 -7°; C3-C4-S5-C6 112°; C1-N2-C8-C9 -67°; N2-C8-C9-C10 -150°,0.0
2,C1-N2-C3-C4 8°; C3-C4-S5-C6 118°; C1-N2-C8-C9 68°; N2-C8-C9-C10 151°,0.4
3,C1-N2-C3-C4 -6°; C3-C4-S5-C6 -135°; C1-N2-C8-C9 -69°; N2-C8-C9-C10 -153°,2.2

## CN(/C=C/[S@](C)=O)CCC#N

conformer,shape,relative energy (kJ/mol)
1,C1-N2-C3-C4 -5°; C3-C4-S5-C6 112°; C1-N2-C8-C9 -80°; N2-C8-C9-C10 67°,0.0
2,C1-N2-C3-C4 6°; C3-C4-S5-C6 120°; C1-N2-C8-C9 81°; N2-C8-C9-C10 -65°,0.3
3,C1-N2-C3-C4 -171°; C3-C4-S5-C6 113°; C1-N2-C8-C9 -111°; N2-C8-C9-C10 63°,4.7
4,C1-N2-C3-C4 6°; C3-C4-S5-C6 -128°; C1-N2-C8-C9 71°; N2-C8-C9-C10 -178°,4.9

## CN(/C=C/[S@](C)=O)CCN

conformer,shape,relative energy (kJ/mol)
1,C1-N2-C3-C4 -2°; C3-C4-S5-C6 112°; C1-N2-C8-C9 -90°; N2-C8-C9-N10 61°; C8-C9-N10-H23 -74°,0.0
2,C1-N2-C3-C4 4°; C3-C4-S5-C6 119°; C1-N2-C8-C9 90°; N2-C8-C9-N10 -60°; C8-C9-N10-H23 73°,0.7
3,C1-N2-C3-C4 -10°; C3-C4-S5-C6 113°; C1-N2-C8-C9 144°; N2-C8-C9-N10 -60°; C8-C9-N10-H23 -63°,4.5
4,C1-N2-C3-C4 160°; C3-C4-S5-C6 119°; C1-N2-C8-C9 125°; N2-C8-C9-N10 -61°; C8-C9-N10-H23 58°,4.5
5,C1-N2-C3-C4 163°; C3-C4-S5-C6 -131°; C1-N2-C8-C9 122°; N2-C8-C9-N10 -60°; C8-C9-N10-H23 -61°,5.4